Computed conformers (isolated molecules, atoms numbered as in the SMILES, hydrogens last, from a machine-learned potential, ±0.4 kJ/mol)

C[C@@H]1CCCCN[C@@H]1O[C@@H](C)/N=N/[C@@H]1OCS[C@@H]2CCCC[C@H]12

conformer	shape	energy above the lowest (kJ/mol)
1	N7-C8-O9-C10 93°; C8-O9-C10-C11 178°; O9-C10-N12-N13 132°; N12-N13-C14-O15 -139°	0.00
2	N7-C8-O9-C10 116°; C8-O9-C10-C11 158°; O9-C10-N12-N13 9°; N12-N13-C14-O15 -133°; hydrogen bond N7-H···N13 2.25 Å	2.85
3	N7-C8-O9-C10 95°; C8-O9-C10-C11 178°; O9-C10-N12-N13 134°; N12-N13-C14-O15 -155°	4.26
4	N7-C8-O9-C10 65°; C8-O9-C10-C11 156°; O9-C10-N12-N13 151°; N12-N13-C14-O15 10°	10.81
5	N7-C8-O9-C10 91°; C8-O9-C10-C11 168°; O9-C10-N12-N13 -154°; N12-N13-C14-O15 -147°	13.06

C#C/C=C/[C@@H]1C[C@@H]1C#C

conformer	shape	energy above the lowest (kJ/mol)
1	C3-C4-C5-C6 -22°	0.00
2	C3-C4-C5-C6 149°	6.89

17
C#C/C=C/[C@@H]1C[C@@H]1C#C conformer 1, 0.00 kJ/mol
C -3.8786 -0.1766 0.6672
C -2.7825 -0.0946 0.1667
C -1.4981 -0.0258 -0.4467
C -0.5668 0.8696 -0.0945
C 0.7776 0.9612 -0.6985
C 1.4191 -0.1949 -1.3939
C 1.9584 0.2435 -0.0514
C 1.7389 -0.5896 1.0989
C 1.5449 -1.2854 2.0646
H -4.8389 -0.2410 1.1146
H -1.2948 -0.7428 -1.2318
H -0.7974 1.5829 0.6880
H 1.0346 1.9438 -1.0728
H 2.0258 0.0034 -2.2635
H 0.8890 -1.1347 -1.4026
H 2.8945 0.7825 -0.0558
H 1.3743 -1.9016 2.9117

17
C#C/C=C/[C@@H]1C[C@@H]1C#C conformer 2, 6.89 kJ/mol
C 0.0601 -3.9793 -0.1501
C -0.2032 -2.8308 0.1151
C -0.5205 -1.4848 0.4565
C -0.6868 -0.5175 -0.4558
C -1.0476 0.8753 -0.0953
C -0.5635 2.0149 -0.9335
C 0.0095 1.8308 0.4509
C 1.3604 1.3721 0.6154
C 2.4856 0.9650 0.7667
H 0.2907 -4.9863 -0.3934
H -0.6214 -1.2567 1.5109
H -0.5618 -0.7570 -1.5051
H -2.0211 0.9976 0.3610
H -1.2171 2.8577 -1.0944
H 0.0933 1.7690 -1.7551
H -0.3333 2.5213 1.2079
H 3.4766 0.6086 0.8982

C#C/C=C/[C@@H]1C[C@H]1C#C

conformer	shape	energy above the lowest (kJ/mol)
1	C3-C4-C5-C6 -18°	0.00
2	C3-C4-C5-C6 93°	1.76

17
C#C/C=C/[C@@H]1C[C@H]1C#C conformer 1, 0.00 kJ/mol
C -2.9090 -3.2579 -0.5973
C -2.2337 -2.3400 -0.1974
C -1.4624 -1.2448 0.2884
C -0.1586 -1.0934 0.0174
C 0.6697 0.0417 0.4686
C 0.0718 1.3267 0.9400
C 0.7472 1.2835 -0.4107
C 2.0138 1.9366 -0.5931
C 3.0823 2.4790 -0.7315
H -3.4938 -4.0689 -0.9530
H -1.9798 -0.5219 0.9061
H 0.3381 -1.8441 -0.5861
H 1.6187 -0.2287 0.9114
H 0.5877 1.8591 1.7231
H -1.0022 1.4292 0.9400
H 0.0906 1.2837 -1.2690
H 4.0197 2.9602 -0.8570

17
C#C/C=C/[C@@H]1C[C@H]1C#C conformer 2, 1.76 kJ/mol
C -3.6590 -2.3590 0.1756
C -2.6181 -1.7637 0.0311
C -1.3980 -1.0560 -0.1742
C -0.5992 -0.6705 0.8298
C 0.6538 0.0968 0.6684
C 0.6216 1.5986 0.7616
C 0.9050 0.9292 -0.5644
C 2.2350 0.9854 -1.1091
C 3.3564 1.0353 -1.5500
H -4.5719 -2.8831 0.3116
H -1.1288 -0.8387 -1.2002
H -0.8821 -0.9220 1.8456
H 1.5357 -0.3641 1.0937
H -0.3458 2.0658 0.8668
H 1.4459 2.0959 1.2482
H 0.1079 0.9714 -1.2920
H 4.3415 1.0788 -1.9425

CP(C)CC#Cc1cccs1

conformer	shape	energy above the lowest (kJ/mol)
1	C1-P2-C4-C5 51°	0.00
2	C1-P2-C4-C5 -69°	5.27

CC(=O)[C@@]1(O)CC[C@@H]2CN[C@@](O)(S(N)(=O)=O)C[C@@H]21

conformer	shape	energy above the lowest (kJ/mol)
1	C1-C2-C4-O5 173°; C2-C4-O5-H22 5°; N10-C11-O12-H31 167°; N10-C11-S13-N14 -48°; C11-S13-N14-H32 -65°; hydrogen bond O5-H···O3 1.93 Å; hydrogen bond O12-H···O15 2.29 Å	0.00
2	C1-C2-C4-O5 -172°; C2-C4-O5-H22 -5°; N10-C11-O12-H31 167°; N10-C11-S13-N14 -48°; C11-S13-N14-H32 -66°; hydrogen bond O5-H···O3 1.93 Å; hydrogen bond O12-H···O15 2.29 Å	0.59
3	C1-C2-C4-O5 173°; C2-C4-O5-H22 5°; N10-C11-O12-H31 13°; N10-C11-S13-N14 -166°; C11-S13-N14-H32 -156°; hydrogen bond O5-H···O3 1.94 Å	5.12
4	C1-C2-C4-O5 -22°; C2-C4-O5-H22 -88°; N10-C11-O12-H31 52°; N10-C11-S13-N14 180°; C11-S13-N14-H32 -132°; C7 on C8 equatorial; O12 on C11 axial; S13 on C11 equatorial; C4 on C18 axial; hydrogen bond O5-H···O12 1.85 Å	11.83
5	C1-C2-C4-O5 -19°; C2-C4-O5-H22 -90°; N10-C11-O12-H31 49°; N10-C11-S13-N14 170°; C11-S13-N14-H32 -117°; C7 on C8 equatorial; O12 on C11 axial; S13 on C11 equatorial; C4 on C18 axial; hydrogen bond O5-H···O12 1.86 Å	12.23

CC(=O)[C@@]1(O)CC[C@@H]2CN[C@@](O)(S(N)(=O)=O)C[C@H]21

conformer	shape	energy above the lowest (kJ/mol)
1	C1-C2-C4-O5 -177°; C2-C4-O5-H22 -3°; N10-C11-O12-H31 50°; N10-C11-S13-N14 -71°; C11-S13-N14-H32 -127°; C7 on C8 equatorial; O12 on C11 axial; S13 on C11 equatorial; C4 on C18 equatorial; hydrogen bond O5-H···O3 1.92 Å; hydrogen bond N10-H···O15 2.30 Å	0.00
2	C1-C2-C4-O5 -177°; C2-C4-O5-H22 -2°; N10-C11-O12-H31 49°; N10-C11-S13-N14 171°; C11-S13-N14-H32 109°; C7 on C8 equatorial; O12 on C11 axial; S13 on C11 equatorial; C4 on C18 equatorial; hydrogen bond O5-H···O3 1.92 Å	1.82
3	C1-C2-C4-O5 20°; C2-C4-O5-H22 -79°; N10-C11-O12-H31 50°; N10-C11-S13-N14 -71°; C11-S13-N14-H32 106°; C7 on C8 equatorial; O12 on C11 axial; S13 on C11 equatorial; C4 on C18 equatorial	4.62
4	C1-C2-C4-O5 20°; C2-C4-O5-H22 73°; N10-C11-O12-H31 51°; N10-C11-S13-N14 -70°; C11-S13-N14-H32 104°; C7 on C8 equatorial; O12 on C11 axial; S13 on C11 equatorial; C4 on C18 equatorial	4.62
5	C1-C2-C4-O5 21°; C2-C4-O5-H22 73°; N10-C11-O12-H31 170°; N10-C11-S13-N14 -47°; C11-S13-N14-H32 121°; C7 on C8 equatorial; O12 on C11 axial; S13 on C11 equatorial; C4 on C18 equatorial; hydrogen bond O12-H···O16 2.28 Å	5.55